# Calculated heats of reaction (gas phase, 298.15 K, from a machine-learned potential, ±0.9 kcal/mol)

reaction	type	heat of reaction (kcal/mol)
C=CCC(CCc1ccccc1)C(=O)O + ClCl (chlorine) = C=CCC(CCc1ccc(Cl)cc1)C(=O)O + Cl (hydrogen chloride)	chlorination of the aromatic ring	-28.5
C=CCC(CCc1ccccc1)C(=O)O + Cl (hydrogen chloride) = O=C(O)C(CCCCl)CCc1ccccc1	addition of hydrogen chloride to the C=C bond	-14.3
C=CCC(CCc1ccccc1)C(=O)O + ClCl (chlorine) = C=CCC(C(=O)O)C(Cl)Cc1ccccc1 + Cl (hydrogen chloride)	chlorination of a saturated carbon	-30.0
C=CCC(CCc1ccccc1)C(=O)O + O[N+](=O)[O-] (nitric acid) = C=CCC(CCc1ccccc1[N+](=O)[O-])C(=O)O + O (water)	nitration of the aromatic ring with nitric acid	-28.3